## Calculated electron affinities of radicals (gas phase, 298.15 K, ±0.7 kcal/mol)

| radical | anion | electron affinity (kcal/mol) |
| --- | --- | --- |
| CN(C)c1c(Cc2nnno2)ncnc1N(C)[C](F)C#N | CN(C)c1c(Cc2nnno2)ncnc1N(C)[C-](F)C#N | 55.4 |
| [CH2]S(=O)(=O)c1cccc(F)c1N(C)C | [CH2-]S(=O)(=O)c1cccc(F)c1N(C)C | 54.7 |